Molecules in contact, calculated (gas phase, best geometry found, against the relaxed molecules far apart, ±0.1 kcal/mol)

pair,binding energy (kcal/mol),closest contact
O=CC/C=C/[SiH3] with CS (methanethiol),4.1,O···H 2.40 Å